Electron affinities of radicals, computed (gas phase, 298.15 K, ±0.5 kcal/mol)

radical,anion,electron affinity (kcal/mol)
CC(=O)[C]1CC(CCO)CO1,CC(=O)[C-]1CC(CCO)CO1,31.6
[CH2]C(=O)C1CC(CCO)CO1,[CH2-]C(=O)C1CC(CCO)CO1,50.4
CC(=O)C1CC(CC[O])CO1,CC(=O)C1CC(CC[O-])CO1,52.3